Computed positions (Å) and forces (eV/Å, ±0.009), a distorted molecule. Atoms in the order of the SMILES, hydrogens last

# O[C@H]1C[C@H]2CCC[C@@H]1C2

Energy above the relaxed shape: 1.072 eV

| atom | x (Å) | y (Å) | z (Å) | Fx (eV/Å) | Fy (eV/Å) | Fz (eV/Å) |
| --- | --- | --- | --- | --- | --- | --- |
| O1 | 0.122 | -0.318 | -2.363 | -0.429 | -0.279 | -0.395 |
| C2 | 0.288 | 0.684 | -1.374 | -0.902 | -2.949 | 1.097 |
| C3 | -1.058 | 0.995 | -0.740 | -0.099 | -3.381 | 0.777 |
| C4 | -0.832 | 0.844 | 0.815 | 0.371 | 4.260 | -1.469 |
| C5 | -1.051 | -0.506 | 1.297 | -3.077 | -2.781 | -1.123 |
| C6 | -0.432 | -1.612 | 0.397 | 1.335 | 1.306 | 1.642 |
| C7 | 1.021 | -1.207 | 0.192 | 0.901 | -0.099 | -1.854 |
| C8 | 1.216 | 0.234 | -0.258 | 0.651 | 2.277 | 1.354 |
| C9 | 0.705 | 1.221 | 0.908 | -0.541 | -2.649 | 1.315 |
| H10 | 0.960 | -0.450 | -2.799 | 0.239 | -0.046 | -0.133 |
| H11 | 0.645 | 1.509 | -1.827 | 1.443 | 2.994 | -1.445 |
| H12 | -1.392 | 1.934 | -1.029 | -0.726 | 1.728 | -0.290 |
| H13 | -1.761 | 0.204 | -1.132 | 0.397 | 0.998 | 0.451 |
| H14 | -1.501 | 1.657 | 1.265 | 0.921 | -1.357 | 0.042 |
| H15 | -0.827 | -0.675 | 2.305 | 0.985 | 0.055 | 1.518 |
| H16 | -2.152 | -0.732 | 1.298 | 0.566 | 0.374 | -0.133 |
| H17 | -0.441 | -2.556 | 0.908 | -0.238 | -0.460 | 0.260 |
| H18 | -0.952 | -1.713 | -0.521 | -0.365 | 0.034 | -0.848 |
| H19 | 1.551 | -1.828 | -0.536 | -0.457 | -0.238 | -0.273 |
| H20 | 1.657 | -1.336 | 1.035 | 0.041 | -0.114 | 1.288 |
| H21 | 2.283 | 0.491 | -0.532 | -0.942 | -0.632 | 0.362 |
| H22 | 1.054 | 0.904 | 1.987 | -0.187 | 0.797 | -2.128 |
| H23 | 0.892 | 2.267 | 0.707 | 0.114 | 0.163 | -0.012 |